Computed effects of one substituent (gas phase, 298.15 K, ±2 kJ/mol)

**Bond dissociation enthalpy**

substituent: molecule; product; bond dissociation enthalpy (kJ/mol)
methoxy: COC(N)C(=O)NCCN; COC(N)C(=O)N[CH]CN + [H]; 389
benzyl: NCCNC(=O)C(N)Cc1ccccc1; NC[CH]NC(=O)C(N)Cc1ccccc1 + [H]; 397
amino: NCCNC(=O)C(N)N; NC[CH]NC(=O)C(N)N + [H]; 380
acetoxy: CC(=O)OC(N)C(=O)NCCN; CC(=O)OC(N)C(=O)N[CH]CN + [H]; 395
ethyl: CCC(N)C(=O)NCCN; CCC(N)C(=O)N[CH]CN + [H]; 384
H: NCCNC(=O)CN; NC[CH]NC(=O)CN + [H]; 385
formyl: NCCNC(=O)C(N)C=O; NC[CH]NC(=O)C(N)C=O + [H]; 394
cyclopropyl: NCCNC(=O)C(N)C1CC1; NC[CH]NC(=O)C(N)C1CC1 + [H]; 393

tert-butyl: CN(CF)C(=O)CC(C)(C)C; C[N]C(=O)CC(C)(C)C + [CH2]F; 398
acetamido: CC(=O)NCC(=O)N(C)CF; C[N]C(=O)CNC(C)=O + [CH2]F; 403
methyl: CCC(=O)N(C)CF; CCC(=O)[N]C + [CH2]F; 400
methoxy: COCC(=O)N(C)CF; C[N]C(=O)COC + [CH2]F; 403
bromo: CN(CF)C(=O)CBr; C[N]C(=O)CBr + [CH2]F; 399
cyclopropyl: CN(CF)C(=O)CC1CC1; C[N]C(=O)CC1CC1 + [CH2]F; 399
phenyl: CN(CF)C(=O)Cc1ccccc1; C[N]C(=O)Cc1ccccc1 + [CH2]F; 400
aminomethyl: CN(CF)C(=O)CCN; C[N]C(=O)CCN + [CH2]F; 401

**Proton affinity**

substituent: molecule; product; proton affinity (kJ/mol)
methoxycarbonyl: COC(=O)c1ccc(C(N)=O)nc1; COC(=O)c1ccc(C(N)=O)[nH+]c1; 915
benzyl: NC(=O)c1ccc(Cc2ccccc2)cn1; NC(=O)c1ccc(Cc2ccccc2)c[nH+]1; 944
aminomethyl: NCc1ccc(C(N)=O)nc1; NCc1ccc(C(N)=O)[nH+]c1; 945
tert-butyl: CC(C)(C)c1ccc(C(N)=O)nc1; CC(C)(C)c1ccc(C(N)=O)[nH+]c1; 944
fluoro: NC(=O)c1ccc(F)cn1; NC(=O)c1ccc(F)c[nH+]1; 895
vinyl: C=Cc1ccc(C(N)=O)nc1; C=Cc1ccc(C(N)=O)[nH+]c1; 928
ethyl: CCc1ccc(C(N)=O)nc1; CCc1ccc(C(N)=O)[nH+]c1; 936
methoxy: COc1ccc(C(N)=O)nc1; COc1ccc(C(N)=O)[nH+]c1; 934